**Effects of one substituent (computed, isolated molecules, 298.15 K, from a machine-learned potential, ±2 kJ/mol)**

Bond dissociation enthalpy

substituent,molecule,product,bond dissociation enthalpy (kJ/mol)
trifluoromethyl,CCCCCCCC(F)(F)F,[CH2]CCC + [CH2]CCC(F)(F)F,371
acetyl,CCCCCCCC(C)=O,[CH2]CCC + [CH2]CCC(C)=O,369
fluoro,CCCCCCCF,[CH2]CCC + [CH2]CCF,371
methoxy,CCCCCCCOC,[CH2]CCC + [CH2]CCOC,370
methylsulfonyl,CCCCCCCS(C)(=O)=O,[CH2]CCC + [CH2]CCS(C)(=O)=O,374
isopropyl,CCCCCCCC(C)C,[CH2]CCC + [CH2]CCC(C)C,371
nitro,CCCCCCC[N+](=O)[O-],[CH2]CCC + [CH2]CC[N+](=O)[O-],374
aminomethyl,CCCCCCCCN,[CH2]CCC + [CH2]CCCN,369
ethynyl,C#CCCCCCCC,C#CCC[CH2] + [CH2]CCC,370
carboxy,CCCCCCCC(=O)O,[CH2]CCC + [CH2]CCC(=O)O,370
methylthio,CCCCCCCSC,[CH2]CCC + [CH2]CCSC,369
cyclopropyl,CCCCCCCC1CC1,[CH2]CCC + [CH2]CCC1CC1,369

substituent,molecule,product,bond dissociation enthalpy (kJ/mol)
isopropenyl,C=CCC(CN)C(=C)C,C=C[CH]C(CN)C(=C)C + [H],361
methoxy,C=CCC(CN)OC,C=C[CH]C(CN)OC + [H],356
hydroxy,C=CCC(O)CN,C=C[CH]C(O)CN + [H],364
acetamido,C=CCC(CN)NC(C)=O,C=C[CH]C(CN)NC(C)=O + [H],363
H,C=CCCCN,C=C[CH]CCN + [H],357
methyl,C=CCC(C)CN,C=C[CH]C(C)CN + [H],359

Deprotonation enthalpy

substituent,molecule,product,deprotonation enthalpy (kJ/mol)
cyano,N#CC(Br)CCC=O,N#CC(Br)C[CH-]C=O,1443
acetamido,CC(=O)NC(Br)CCC=O,CC(=O)NC(Br)C[CH-]C=O,1414
H,O=CCCCBr,O=C[CH-]CCBr,1483
2-hydroxyethyl,O=CCCC(Br)CCO,O=C[CH-]CC(Br)CCO,1446
carbamoyl,NC(=O)C(Br)CCC=O,NC(=O)C(Br)C[CH-]C=O,1435
4-methoxyphenyl,COc1ccc(C(Br)CCC=O)cc1,COc1ccc(C(Br)C[CH-]C=O)cc1,1477